Computed enthalpies of isomers of C9H16N8O2S2 (isolated molecules, 298.15 K, from a machine-learned potential, ±1.3 kJ/mol)

{"isomer": "O=S(=O)(Nc1nnn[nH]1)[C@H]1NCN[C@]23SCC[C@H]2NC[C@H]13", "delta_h_relative_to_the_lowest_isomer_listed_kj_per_mol": 0.0}
{"isomer": "O=S(=O)(Nc1nnn[nH]1)[C@H]1NCN[C@]23SCC[C@@H]2NC[C@H]13", "delta_h_relative_to_the_lowest_isomer_listed_kj_per_mol": 27.3}
{"isomer": "O=S(=O)(Nc1nnn[nH]1)[C@H]1NCN[C@@]23SCC[C@H]2NC[C@@H]13", "delta_h_relative_to_the_lowest_isomer_listed_kj_per_mol": 29.3}
{"isomer": "O=S(=O)(Nc1nnn[nH]1)[C@H]1NCN[C@]23SCC[C@@H]2NC[C@@H]13", "delta_h_relative_to_the_lowest_isomer_listed_kj_per_mol": 155.8}